Isomers (calculated, gas phase, 298.15 K)

**C9H17NO (±0.2 kcal/mol)**

isomer	relative enthalpy (kcal/mol)
CN(/C=C\C(C)(C)C)CC=O	7.0
CN(/C=C/C(C)(C)C)CC=O	0.0

**C11H8F3NO (±0.3 kcal/mol)**

isomer	relative enthalpy (kcal/mol)
C=C/C=C(\C(=O)c1ccncc1)C(F)(F)F	0.0
C=C/C=C(/C(=O)c1ccncc1)C(F)(F)F	0.7

**C8H13F3N2O4 (±0.3 kcal/mol)**

isomer	relative enthalpy (kcal/mol)
C[C@]1(CCO)CN[C@@](/C=N\O)(OC(F)(F)F)O1	2.9
C[C@]1(CCO)CN[C@](/C=N/O)(OC(F)(F)F)O1	1.4
C[C@]1(CCO)CN[C@@](/C=N/O)(OC(F)(F)F)O1	0.0
C[C@]1(CCO)CN[C@](/C=N\O)(OC(F)(F)F)O1	3.0

**C9H11FO3S (±0.6 kcal/mol)**

isomer	relative enthalpy (kcal/mol)
CS(=O)(=O)OCCc1ccc(F)cc1	0.0
C[S@](=O)CC(O)(O)c1ccc(F)cc1	5.3
CS(=O)(=O)C[C@H](O)c1ccc(F)cc1	2.6
CS(=O)(=O)COCc1ccc(F)cc1	16.0
CS(=O)(=O)c1ccc(F)c(CCO)c1	6.3

**C13H18F3N3O3 (±0.9 kcal/mol)**

isomer	relative enthalpy (kcal/mol)
N#CN1C[C@](OC(F)(F)F)(C(=O)O)CC[C@H]2CC[C@H](CN)[C@H]21	0.0
C[C@](O)(C[C@H]1C[C@@H]2COC[C@@H]2[C@@H](F)[C@H]1C(F)F)c1nnon1	68.6

**C7H10F2O2 (±0.2 kcal/mol)**

isomer	relative enthalpy (kcal/mol)
O=C(O)[C@H]1CC[C@@H](C(F)F)C1	0.0
O=C(O)[C@H]1CC[C@H](C(F)F)C1	1.4